# Bond strengths (computed, isolated molecules, 298.15 K, ±1.9 kJ/mol)

## OCC1CCCCCC1

bond,radicals formed,bond dissociation enthalpy (kJ/mol)
C-O,[OH] (hydroxyl radical) + [CH2]C1CCCCCC1,393.8
C-C,[CH2]O + [CH]1CCCCCC1,345.4
O-H,[O]CC1CCCCCC1 + [H] (hydrogen atom),435.7
C-H,O[CH]C1CCCCCC1 + [H] (hydrogen atom),397.9
C-H,OC[C]1CCCCCC1 + [H] (hydrogen atom),396.0
C-H,OCC1[CH]CCCCC1 + [H] (hydrogen atom),402.3
C-H,OCC1C[CH]CCCC1 + [H] (hydrogen atom),400.3
C-H,OCC1CC[CH]CCC1 + [H] (hydrogen atom),400.9

## OCC1CCCN1

bond,radicals formed,bond dissociation enthalpy (kJ/mol)
C-O,[OH] (hydroxyl radical) + [CH2]C1CCCN1,405.9
C-C,[CH2]O + [CH]1CCCN1,341.7
O-H,[O]CC1CCCN1 + [H] (hydrogen atom),448.3
C-H,O[CH]C1CCCN1 + [H] (hydrogen atom),392.4
C-H,OC[C]1CCCN1 + [H] (hydrogen atom),383.8
C-H,OCC1[CH]CCN1 + [H] (hydrogen atom),409.8
C-H,OCC1C[CH]CN1 + [H] (hydrogen atom),409.0
C-H,OCC1CC[CH]N1 + [H] (hydrogen atom),384.5
N-H,OCC1CCC[N]1 + [H] (hydrogen atom),388.8

## OCC1CCCNC1

bond,radicals formed,bond dissociation enthalpy (kJ/mol)
C-O,[OH] (hydroxyl radical) + [CH2]C1CCCNC1,390.7
C-C,[CH2]O + [CH]1CCCNC1,360.2
O-H,[O]CC1CCCNC1 + [H] (hydrogen atom),438.8
C-H,O[CH]C1CCCNC1 + [H] (hydrogen atom),378.6
C-H,OC[C]1CCCNC1 + [H] (hydrogen atom),405.5
C-H,OCC1[CH]CCNC1 + [H] (hydrogen atom),403.1
C-H,OCC1C[CH]CNC1 + [H] (hydrogen atom),408.9
C-H,OCC1CC[CH]NC1 + [H] (hydrogen atom),380.4
N-H,OCC1CCC[N]C1 + [H] (hydrogen atom),394.7
C-H,OCC1[CH]NCCC1 + [H] (hydrogen atom),375.8

## OCC1CCCNCC1

bond,radicals formed,bond dissociation enthalpy (kJ/mol)
C-O,[OH] (hydroxyl radical) + [CH2]C1CCCNCC1,396.9
C-C,[CH2]O + [CH]1CCCNCC1,349.0
O-H,[O]CC1CCCNCC1 + [H] (hydrogen atom),437.8
C-H,O[CH]C1CCCNCC1 + [H] (hydrogen atom),399.5
C-H,OC[C]1CCCNCC1 + [H] (hydrogen atom),388.2
C-H,OCC1[CH]CCNCC1 + [H] (hydrogen atom),403.6
C-H,OCC1C[CH]CNCC1 + [H] (hydrogen atom),406.9
C-H,OCC1CC[CH]NCC1 + [H] (hydrogen atom),377.2
N-H,OCC1CCC[N]CC1 + [H] (hydrogen atom),394.3
C-H,OCC1C[CH]NCCC1 + [H] (hydrogen atom),376.8
C-H,OCC1[CH]CNCCC1 + [H] (hydrogen atom),401.2

## OCC1CCCOC1

bond,radicals formed,bond dissociation enthalpy (kJ/mol)
C-O,[OH] (hydroxyl radical) + [CH2]C1CCCOC1,392.1
C-C,[CH2]O + [CH]1CCCOC1,362.8
O-H,[O]CC1CCCOC1 + [H] (hydrogen atom),438.1
C-H,O[CH]C1CCCOC1 + [H] (hydrogen atom),389.8
C-H,OC[C]1CCCOC1 + [H] (hydrogen atom),412.1
C-H,OCC1[CH]CCOC1 + [H] (hydrogen atom),411.4
C-H,OCC1C[CH]COC1 + [H] (hydrogen atom),417.1
C-H,OCC1CC[CH]OC1 + [H] (hydrogen atom),400.9
C-H,OCC1[CH]OCCC1 + [H] (hydrogen atom),402.5

## OCC1CCCS1

bond,radicals formed,bond dissociation enthalpy (kJ/mol)
C-O,[OH] (hydroxyl radical) + [CH2]C1CCCS1,399.1
C-C,[CH2]O + [CH]1CCCS1,336.2
O-H,[O]CC1CCCS1 + [H] (hydrogen atom),444.4
C-H,O[CH]C1CCCS1 + [H] (hydrogen atom),394.9
C-H,OC[C]1CCCS1 + [H] (hydrogen atom),385.3
C-H,OCC1[CH]CCS1 + [H] (hydrogen atom),414.5
C-H,OCC1C[CH]CS1 + [H] (hydrogen atom),411.6
C-H,OCC1CC[CH]S1 + [H] (hydrogen atom),385.5